**Calculated conformers of N/C=C/OCc1ccc(C(F)(F)F)cc1 (isolated molecules, atoms numbered as in the SMILES, hydrogens last, ±0.004 eV)**

conformer  shape                                                                                          relative energy (eV)
1          H16-N1-C2-C3 9°; C2-C3-O4-C5 -4°; C3-O4-C5-C6 74°; O4-C5-C6-C7 27°; C8-C9-C10-F11 -147°        0.000
2          H16-N1-C2-C3 -13°; C2-C3-O4-C5 -6°; C3-O4-C5-C6 75°; O4-C5-C6-C7 25°; C8-C9-C10-F11 -25°       0.017
3          H16-N1-C2-C3 -10°; C2-C3-O4-C5 -2°; C3-O4-C5-C6 180°; O4-C5-C6-C7 -69°; C8-C9-C10-F11 150°     0.025
4          H16-N1-C2-C3 140°; C2-C3-O4-C5 130°; C3-O4-C5-C6 -70°; O4-C5-C6-C7 128°; C8-C9-C10-F11 63°     0.031
5          H16-N1-C2-C3 -15°; C2-C3-O4-C5 -133°; C3-O4-C5-C6 -174°; O4-C5-C6-C7 20°; C8-C9-C10-F11 -146°  0.040